**Computed reaction energies (gas phase, 298.15 K, machine-learned potential, ±0.7 kcal/mol)**

reaction: reaction enthalpy (kcal/mol) | ΔG (kcal/mol)
- C=CC=CC(=O)[SiH3] + [H][H] = C=CCCC(=O)[SiH3]: -22.0 | -13.9
- C=CC=CC(=O)[SiH3] + CN = C=CC=CC([SiH3])=NC + O: -4.4 | -3.1
- C=CC=CC(=O)[SiH3] + C = C=CC + C=CC(=O)[SiH3]: 9.6 | 7.6
- C=CC=CC(=O)[SiH3] + C#N = C=CC=CC(O)([SiH3])C#N: -12.2 | -0.7
- C=CC=CC(=O)[SiH3] + Br = CC(Br)C=CC(=O)[SiH3]: -14.2 | -3.6
- C=CC=CC(=O)[SiH3] + [H][H] = C=CC=CC(O)[SiH3]: -14.8 | -5.8
- C=CC=CC(=O)[SiH3] + C=CC=C = O=C([SiH3])C=CC1CC=CCC1: -36.0 | -21.5
- C=CC=CC(=O)[SiH3] + Cl = C=CC(Cl)CC(=O)[SiH3]: -7.1 | 3.8
- C=CC=CC(=O)[Si](C)(C)C + C = C=CC + C=CC(=O)[Si](C)(C)C: 9.7 | 7.6
- C=CC=CC(=O)[Si](C)(C)C + O = C=CC=CC(O)(O)[Si](C)(C)C: -4.2 | 7.6
- C=CC=CC(=O)[Si](C)(C)C + [H][H] = C=CC=CC(O)[Si](C)(C)C: -16.8 | -7.9
- C=CC=CC(=O)[Si](C)(C)C + BrBr = C=CC(Br)C(Br)C(=O)[Si](C)(C)C: -22.5 | -10.3
- C=CC=CC(=O)[Si](C)(C)C + C = C=CC=CC + C[Si](C)(C)C=O: 12.3 | 9.6
- C=CC=CC(=O)[Si](C)(C)C + CO = C=CC=CC(O)(OC)[Si](C)(C)C: -8.2 | 4.9
- C=CC=CC(=O)[Si](C)(C)C + ClCl = C=CC=CC(=O)[Si](C)(C)CCl + Cl: -25.1 | -24.0
- C=CC=CC(=O)[Si](C)(C)C + O = CC(O)C=CC(=O)[Si](C)(C)C: -7.6 | 3.5
- C=CC=CC(=O)c1ccc(C)cc1 + NO = C=CC=CC(=NO)c1ccc(C)cc1 + O: -10.7 | -9.1
- C=CC=CC(=O)c1ccc(C)cc1 + [H][H] = C=CCCC(=O)c1ccc(C)cc1: -23.9 | -15.1
- C=CC=CC(=O)c1ccc(C)cc1 + Br = C=CCC(Br)C(=O)c1ccc(C)cc1: -10.3 | 0.8
- C=CC=CC(=O)c1ccc(C)cc1 + [H][H] = C=CC=CC(O)c1ccc(C)cc1: -10.4 | -1.6
- C=CC=CC(=O)c1ccc(C)cc1 + Cl = C=CC(Cl)CC(=O)c1ccc(C)cc1: -9.3 | 1.7
- C=CC=CC(=O)c1ccc(C)cc1 + C = C=CC=C + CC(=O)c1ccc(C)cc1: 5.2 | 3.3
- C=CC=CC(=O)c1ccc(C)cc1 + O[N+](=O)[O-] = C=CC=CC(=O)c1ccc(C)c([N+](=O)[O-])c1 + O: -28.3 | -25.9
- C=CC=CC(=O)c1ccc(C)cc1 + BrBr = Cc1ccc(C(=O)C=CC(Br)CBr)cc1: -24.1 | -12.4
- C=CC=CC(=O)c1ccccc1 + BrBr = O=C(C=CC(Br)CBr)c1ccccc1: -24.2 | -12.5
- C=CC=CC(=O)c1ccccc1 + Cl = C=CC(Cl)CC(=O)c1ccccc1: -9.5 | 1.3
- C=CC=CC(=O)c1ccccc1 + Br = C=CCC(Br)C(=O)c1ccccc1: -10.2 | 0.8
- C=CC=CC(=O)c1ccccc1 + O = C=CCC(O)C(=O)c1ccccc1: -6.7 | 5.1
- C=CC=CC(=O)c1ccccc1 + Br = C=CC(Br)CC(=O)c1ccccc1: -11.8 | -0.8
- C=CC=CC(=O)c1ccccc1 + Cl = O=C(C=CCCCl)c1ccccc1: -10.2 | 0.4
- C=CC=CC(=O)c1ccccc1 + ClCl = C=CC=CC(=O)c1cccc(Cl)c1 + Cl: -29.1 | -28.6
- C=CC=CC(=O)c1ccccc1 + O = O=C(C=CCCO)c1ccccc1: -5.8 | 6.4
- C=CC=CC(=O)c1cccs1 + C=CC=C = C=CC1CC=CCC1C(=O)c1cccs1: -34.1 | -19.1
- C=CC=CC(=O)c1cccs1 + C#N = C=CC=CC(O)(C#N)c1cccs1: -2.6 | 8.6
- C=CC=CC(=O)c1cccs1 + Cl = O=C(C=CCCCl)c1cccs1: -10.0 | 0.3
- C=CC=CC(=O)c1cccs1 + O = C=CC=CC(O)(O)c1cccs1: 1.2 | 13.0
- C=CC=CC(=O)c1cccs1 + [H][H] = C=CC=CC(O)c1cccs1: -8.9 | -0.2
- C=CC=CC(=O)c1cccs1 + Br = C=CCC(Br)C(=O)c1cccs1: -9.6 | 1.3
- C=CC=CC(=O)c1cccs1 + BrBr = C=CC(Br)C(Br)C(=O)c1cccs1: -20.5 | -8.7
- C=CC=CC(=O)c1cccs1 + C=C = O=C(c1cccs1)C1C=CCCC1: -37.4 | -23.0
- C=CC=CC(=O)c1ccncc1 + ClCl = C=CC=CC(=O)c1ccncc1Cl + Cl: -26.3 | -25.7
- C=CC=CC(=O)c1ccncc1 + [H][H] = C=CCCC(=O)c1ccncc1: -23.9 | -15.5
- C=CC=CC(=O)c1ccncc1 + O[N+](=O)[O-] = C=CC=CC(=O)c1ccnc([N+](=O)[O-])c1 + O: -28.4 | -27.0
- C=CC=CC(=O)c1ccncc1 + [H][H] = CCC=CC(=O)c1ccncc1: -26.6 | -18.0
- C=CC=CC(=O)c1ccncc1 + C#N = C=CC=CC(O)(C#N)c1ccncc1: -6.5 | 4.9
- C=CC=CC(=O)c1ccncc1 + C=C = O=C(c1ccncc1)C1C=CCCC1: -37.8 | -23.4
- C=CC=CC(=O)c1ccncc1 + ClCl = C=CC=CC(=O)c1ccnc(Cl)c1 + Cl: -30.6 | -30.0
- C=CC=CC(=O)c1ccncc1 + Br = C=CC(Br)CC(=O)c1ccncc1: -11.3 | -0.4
- C#CC(=O)C=O + C#N = C#CC(O)(C#N)C=O: -10.7 | 0.6
- C#CC(=O)C=O + O = C#CC(O)(O)C=O: -7.9 | 3.7
- C#CC(=O)C=O + C = C#CC(C)=O + C=O: 2.2 | 1.0
- C#CC(=O)C=O + NO = C#CC(C=O)=NO + O: -18.4 | -16.5
- C#CC(=O)C=O + CO = C#CC(O)(C=O)OC: -13.0 | 0.1
- C#CC(=O)C=O + NO = C#CC(=O)C=NO + O: -17.5 | -15.8
- C#CC(=O)C=O + CN = C#CC(=O)C=NC + O: -9.5 | -8.1
- C#CCC(=O)C(=O)C#CC + NO = C#CCC(=NO)C(=O)C#CC + O: -14.4 | -12.3
- C#CCC(=O)C(=O)C#CC + C#N = C#CCC(O)(C#N)C(=O)C#CC: -15.5 | -3.7
- C#CCC(=O)C(=O)C#CC + [H][H] = C#CCC(O)C(=O)C#CC: -22.6 | -13.2
- C#CCC(=O)C(=O)C#CC + ClCl = C#CCC(=O)C(=O)C#CCCl + Cl: -21.9 | -20.8
- C#CCC(=O)C(=O)C#CC + [H][H] = C=CCC(=O)C(=O)C#CC: -41.9 | -33.1
- C#CCC(=O)C(=O)C#CC + [H][H] = C#CCC(=O)C(O)C#CC: -20.1 | -10.9
- C#CCC(=O)C(=O)C#CC + CN = C#CCC(=NC)C(=O)C#CC + O: -4.9 | -3.5
- C#CCC(=O)C(=O)C#CC + C = C#CCC=O + CC#CC(C)=O: 2.5 | -0.1